## Calculated electron affinities of radicals (isolated molecules, 298.15 K, ±0.5 kcal/mol)

radical: anion | electron affinity (kcal/mol)
- [C]#CCNC(=O)NCC: [C-]#CCNC(=O)NCC | 81.7
- C#CC[N]C(=O)NCC: C#CC[N-]C(=O)NCC | 60.3
- C#CCNC(=O)[N]CC: C#CCNC(=O)[N-]CC | 58.7